## Enthalpies of isomers, computed (gas phase, 298.15 K)

### C5H3N5O2 (±2 kJ/mol)

isomer	ΔH relative to the lowest isomer listed (kJ/mol)
Cc1nnc(C#N)c([N+](=O)[O-])n1	98
O=[N+]([O-])c1cnnc2nc[nH]c12	0

### C10H17NO (±0.9 kJ/mol)

isomer	ΔH relative to the lowest isomer listed (kJ/mol)
O/N=C\[C@@H]1CCC[C@@H]2CC[C@H]2C1	5
O/N=C/[C@@H]1CCC[C@H]2CC[C@@H]2C1	4
O/N=C/[C@@H]1CCC[C@@H]2CC[C@H]2C1	3
O/N=C/[C@@H]1CCC[C@@H]2CC[C@@H]2C1	0